**Geometry (calculated, gas phase, Å, at the energy minimum)**

**CC(C)[C@H](O)C(=O)CC(N)=O, C7H13NO3**

Rotational constants (GHz): 2.164, 0.649, 0.578

24
C7H13NO3
H 2.496 -2.139 2.166
H -2.867 1.609 -2.797
C 0.955 -1.344 0.880
C -0.101 -1.279 1.978
C 0.781 -0.202 -0.125
H -1.563 1.158 0.293
O 0.899 1.025 0.552
H 3.116 -1.395 0.690
H -1.112 -1.352 1.573
H 0.032 -2.102 2.678
H 0.775 1.734 -0.099
N -2.058 2.177 -2.640
H 1.552 -0.302 -0.899
C -1.182 1.897 -1.654
H -1.801 2.870 -3.320
H 2.523 -0.379 2.006
H -0.018 -0.344 2.529
H 0.823 -2.266 0.311
C -0.554 -0.357 -0.850
C -1.576 0.767 -0.723
H -2.553 0.361 -0.968
O -0.130 2.508 -1.527
C 2.358 -1.312 1.469
O -0.793 -1.333 -1.522

**FC(F)CCC(F)F, C4H6F4**

Rotational constants (GHz): 4.063, 0.983, 0.876

14
C4H6F4
H -1.218 0.154 0.922
H 0.392 -0.264 2.760
H -0.389 0.261 -2.760
F 1.930 -0.500 1.527
H 0.134 1.278 0.837
C 0.586 -0.577 1.736
F 0.250 -1.893 1.634
F -0.246 1.892 -1.638
C -0.585 0.577 -1.737
H -0.138 -1.277 -0.834
F -1.929 0.503 -1.532
C -0.153 0.235 0.709
C 0.149 -0.234 -0.707
H 1.216 -0.155 -0.916

**CO/C(CCC#N)=N/CC(F)(F)F, C7H9F3N2O**

Rotational constants (GHz): 1.011, 0.531, 0.422

22
C7H9F3N2O
O 1.741 0.911 0.255
C -1.516 -0.510 0.802
C 1.816 1.705 1.441
C 0.509 0.404 -2.398
H -0.084 -1.329 -1.243
F -1.201 -1.685 2.834
H 1.647 -1.024 -1.275
C -0.816 1.026 -2.401
F -2.599 -2.494 1.408
H -2.339 0.050 1.240
N -1.877 1.484 -2.362
H 0.999 2.422 1.469
H 1.759 1.072 2.323
H 1.264 1.187 -2.356
C 0.614 0.194 0.101
H -1.779 -0.729 -0.233
C -1.445 -1.830 1.534
C 0.670 -0.549 -1.207
N -0.296 0.239 0.982
H 2.774 2.209 1.387
F -0.478 -2.616 1.033
H 0.637 -0.138 -3.333